**Enthalpies of isomers (computed, gas phase, 298.15 K)**

**C16H29N2O2P (±0.3 kcal/mol)**

isomer                                              relative enthalpy (kcal/mol)
CP(C)[C@@H]1CCCC[C@@H](O[C@H]2CCCN[C@@H]2C#CNO)C1   3.6
CP(C)[C@@H]1CCCC[C@@H](O[C@@H]2CCCN[C@H]2C#CNO)C1   2.0
CP(C)[C@@H]1CCCC[C@@H](O[C@@H]2CCCN[C@@H]2C#CNO)C1  1.7
CP(C)[C@@H]1CCCC[C@H](O[C@@H]2CCCN[C@@H]2C#CNO)C1   0.0

**C14H19BrN4O2S (±0.9 kcal/mol)**

isomer                                                               relative enthalpy (kcal/mol)
CS(=O)(=O)[C@@H]1C[C@@H](/C=N/c2ccnnc2)[C@@H]2[C@@H](Br)CN[C@@H]2C1  35.9
CC(C)(C)Oc1c(CCO)ncc2c(Br)nc(SCN)nc12                                0.0

**C7H10 (±0.3 kcal/mol)**

isomer          relative enthalpy (kcal/mol)
C#CC/C=C/CC     21.9
C#C/C=C\CCC     19.2
C#C/C=C\C(C)C   17.8
C=C/C=C/C1CC1   13.6
C=C/C=C/CC=C    7.8
C=C/C=C/C(=C)C  0.0